# Conformers, computed (gas phase, atoms numbered as in the SMILES, hydrogens last, machine-learned potential, ±0.1 kcal/mol)

## CC#CCO

conformer  shape               relative energy (kcal/mol)
1          C3-C4-O5-H11 48°    0.00
2          C3-C4-O5-H11 -180°  1.64

11
CC#CCO conformer 1, 0.00 kcal/mol
C 1.417 -0.000 -1.784
C 0.618 -0.047 -0.564
C -0.038 -0.077 0.448
C -0.878 -0.116 1.647
O -2.072 0.639 1.510
H 1.708 -1.001 -2.096
H 2.320 0.588 -1.632
H 0.848 0.455 -2.593
H -0.346 0.319 2.490
H -1.102 -1.155 1.897
H -2.476 0.395 0.676

11
CC#CCO conformer 2, 1.64 kcal/mol
C 1.512 0.433 1.795
C 0.634 0.233 0.647
C -0.101 0.057 -0.292
C -0.978 -0.141 -1.441
O -1.940 -1.141 -1.126
H 1.624 1.492 2.017
H 2.499 0.016 1.606
H 1.099 -0.056 2.675
H -0.377 -0.440 -2.303
H -1.470 0.804 -1.683
H -2.501 -1.256 -1.895

## C[C@@H](CN)[C@@H](c1cc(Cl)nc(/C=N\[C@H]2CC[C@H](Cl)CC2)c1)P(C)C

conformer  shape                                                                                                                                      relative energy (kcal/mol)
1          C1-C2-C3-N4 70°; C2-C3-N4-H31 88°; C1-C2-C5-C6 61°; C2-C5-C6-C7 45°; N10-C11-C12-N13 22°; N13 on C14 axial; Cl18 on C17 axial              0.00
2          C1-C2-C3-N4 63°; C2-C3-N4-H31 -71°; C1-C2-C5-C6 57°; C2-C5-C6-C7 54°; N10-C11-C12-N13 136°; N13 on C14 equatorial; Cl18 on C17 equatorial  0.22
3          C1-C2-C3-N4 70°; C2-C3-N4-H31 -155°; C1-C2-C5-C6 61°; C2-C5-C6-C7 43°; N10-C11-C12-N13 -148°; N13 on C14 axial; Cl18 on C17 axial          0.34
4          C1-C2-C3-N4 -62°; C2-C3-N4-H31 -168°; C1-C2-C5-C6 -64°; C2-C5-C6-C7 73°; N10-C11-C12-N13 140°; N13 on C14 axial; Cl18 on C17 axial         1.46
5          C1-C2-C3-N4 -65°; C2-C3-N4-H31 -74°; C1-C2-C5-C6 51°; C2-C5-C6-C7 45°; N10-C11-C12-N13 139°; N13 on C14 axial; Cl18 on C17 axial           1.57

## C[C@@H](CN)[C@H](c1cc(Cl)nc(/C=N/[C@H]2CC[C@@H](Cl)CC2)c1)P(C)C

conformer  shape                                                                                                                                     relative energy (kcal/mol)
1          C1-C2-C3-N4 -65°; C2-C3-N4-H31 -71°; C1-C2-C5-C6 176°; C2-C5-C6-C7 126°; N10-C11-C12-N13 -175°; N13 on C14 equatorial; Cl18 on C17 axial  0.00
2          C1-C2-C3-N4 -66°; C2-C3-N4-H31 61°; C1-C2-C5-C6 -66°; C2-C5-C6-C7 103°; N10-C11-C12-N13 -180°; N13 on C14 equatorial; Cl18 on C17 axial   3.25
3          C1-C2-C3-N4 70°; C2-C3-N4-H31 -157°; C1-C2-C5-C6 -169°; C2-C5-C6-C7 136°; N10-C11-C12-N13 -1°; N13 on C14 equatorial; Cl18 on C17 axial   4.26
4          C1-C2-C3-N4 65°; C2-C3-N4-H31 169°; C1-C2-C5-C6 177°; C2-C5-C6-C7 117°; N10-C11-C12-N13 -179°                                             4.78
5          C1-C2-C3-N4 -69°; C2-C3-N4-H31 62°; C1-C2-C5-C6 -82°; C2-C5-C6-C7 89°; N10-C11-C12-N13 -179°; N13 on C14 equatorial; Cl18 on C17 axial    6.87

## C[C@@H](CN)[C@H](c1cc(Cl)nc(/C=N/[C@H]2CC[C@H](Cl)CC2)c1)P(C)C

conformer  shape                                                                                                                                         relative energy (kcal/mol)
1          C1-C2-C3-N4 -60°; C2-C3-N4-H31 -73°; C1-C2-C5-C6 90°; C2-C5-C6-C7 136°; N10-C11-C12-N13 176°; N13 on C14 equatorial; Cl18 on C17 equatorial   0.00
2          C1-C2-C3-N4 -56°; C2-C3-N4-H31 -165°; C1-C2-C5-C6 91°; C2-C5-C6-C7 142°; N10-C11-C12-N13 179°; N13 on C14 equatorial; Cl18 on C17 equatorial  2.23
3          C1-C2-C3-N4 62°; C2-C3-N4-H31 59°; C1-C2-C5-C6 120°; C2-C5-C6-C7 -61°; N10-C11-C12-N13 180°; N13 on C14 equatorial; Cl18 on C17 equatorial    2.49
4          C1-C2-C3-N4 -64°; C2-C3-N4-H31 59°; C1-C2-C5-C6 179°; C2-C5-C6-C7 -45°; N10-C11-C12-N13 -4°; N13 on C14 equatorial; Cl18 on C17 equatorial    2.99
5          C1-C2-C3-N4 65°; C2-C3-N4-H31 -77°; C1-C2-C5-C6 -176°; C2-C5-C6-C7 -45°; N10-C11-C12-N13 -176°                                                3.02

## C=C[C@@]1([P@@](CF)CC(C)(C)[C@@H](C)CO)CC[C@H](S)C1

conformer  shape                                                                                     relative energy (kcal/mol)
1          C1-C2-C3-P4 122°; C2-C3-P4-C5 -53°; C3-P4-C5-F6 69°; C3-P4-C7-C8 151°; P4-C7-C8-C9 -63°   0.00
2          C1-C2-C3-P4 -118°; C2-C3-P4-C5 67°; C3-P4-C5-F6 59°; C3-P4-C7-C8 161°; P4-C7-C8-C9 -177°  0.14
3          C1-C2-C3-P4 117°; C2-C3-P4-C5 -48°; C3-P4-C5-F6 75°; C3-P4-C7-C8 172°; P4-C7-C8-C9 66°    0.18
4          C1-C2-C3-P4 -113°; C2-C3-P4-C5 62°; C3-P4-C5-F6 -94°; C3-P4-C7-C8 149°; P4-C7-C8-C9 172°  0.37
5          C1-C2-C3-P4 78°; C2-C3-P4-C5 58°; C3-P4-C5-F6 55°; C3-P4-C7-C8 154°; P4-C7-C8-C9 56°      0.44

## C=C[C@@]1([P@@](CF)CC(C)(C)[C@H](C)CO)CC[C@@H](S)C1

conformer  shape                                                                                     relative energy (kcal/mol)
1          C1-C2-C3-P4 105°; C2-C3-P4-C5 -57°; C3-P4-C5-F6 -85°; C3-P4-C7-C8 153°; P4-C7-C8-C9 55°   0.00
2          C1-C2-C3-P4 109°; C2-C3-P4-C5 172°; C3-P4-C5-F6 61°; C3-P4-C7-C8 156°; P4-C7-C8-C9 52°    0.19
3          C1-C2-C3-P4 -73°; C2-C3-P4-C5 -171°; C3-P4-C5-F6 62°; C3-P4-C7-C8 150°; P4-C7-C8-C9 -64°  1.10
4          C1-C2-C3-P4 84°; C2-C3-P4-C5 61°; C3-P4-C5-F6 54°; C3-P4-C7-C8 155°; P4-C7-C8-C9 -64°     1.33
5          C1-C2-C3-P4 -94°; C2-C3-P4-C5 -175°; C3-P4-C5-F6 64°; C3-P4-C7-C8 155°; P4-C7-C8-C9 56°   2.15